Computed bond strengths (isolated molecules, 298.15 K, ±2 kJ/mol)

O=[N+]([O-])c1coc(S)n1:

bond: radicals formed; bond dissociation enthalpy (kJ/mol)
C-H: O=[N+]([O-])c1[c]oc(S)n1 + [H]; 520.1
C-S: O=[N+]([O-])c1co[c]n1 + [SH]; 398.5
S-H: O=[N+]([O-])c1coc([S])n1 + [H]; 344.3
C-N: O=[N+][O-] + Sc1n[c]co1; 308.8

CC(=O)CNC(=O)C(N)O:

N-H: CC(=O)C[N]C(=O)C(N)O + [H]; 466.4
O-H: CC(=O)CNC(=O)C(N)[O] + [H]; 453.1
C-N: CC(=O)C[NH] + NC(O)[C]=O; 434.1
N-H: CC(=O)CNC(=O)C([NH])O + [H]; 433.4
C-H: [CH2]C(=O)CNC(=O)C(N)O + [H]; 403.0
C-N: [CH2]C(C)=O + [NH]C(=O)C(N)O; 397.7
C-C: CC(=O)CN[C]=O + N[CH]O; 366.5
C-C: [CH3] + NC(O)C(=O)NC[C]=O; 362.0
C-O: CC(=O)CNC(=O)[CH]N + [OH]; 356.7
C-H: CC(=O)CNC(=O)[C](N)O + [H]; 352.1
C-H: CC(=O)[CH]NC(=O)C(N)O + [H]; 344.4
C-N: CC(=O)CNC(=O)[CH]O + [NH2]; 331.7
C-C: C[C]=O + [CH2]NC(=O)C(N)O; 324.4

Clc1cnccc1-c1ccccc1:

C-C: Clc1[c]ccnc1 + [c]1ccccc1; 493.7
C-H: Clc1cnc[c]c1-c1ccccc1 + [H]; 474.0
C-H: Clc1cnccc1-c1cc[c]cc1 + [H]; 472.6
C-H: Clc1cnccc1-c1c[c]ccc1 + [H]; 472.1
C-H: Clc1cnccc1-c1[c]cccc1 + [H]; 471.8
C-H: Clc1[c]nccc1-c1ccccc1 + [H]; 453.8
C-H: Clc1cn[c]cc1-c1ccccc1 + [H]; 453.0
C-Cl: [Cl] + [c]1cnccc1-c1ccccc1; 397.0